**Tautomers, calculated (isolated molecules, 298.15 K, ±0.02 eV)**

tautomer A               tautomer B               ΔH (A to B) (eV)  ΔG (A to B) (eV)
CSC1CC(C(C)(C)C)=C(O)O1  CSC1CC(C(C)(C)C)C(=O)O1  -1.090            -1.085
CSC1=C(O)OC(C(C)(C)C)C1  CSC1CC(C(C)(C)C)OC1=O    -0.869            -0.858
C=C(O)C1CC(SC)OC1=O      CSC1CC(C(C)=O)C(=O)O1    -0.470            -0.514
CSC1CC(C(C)=O)=C(O)O1    CSC1CC(C(C)=O)C(=O)O1    -0.376            -0.387
CSC1CC(=C(C)O)C(=O)O1    CSC1CC(C(C)=O)C(=O)O1    -0.009            -0.036
C=C(O)C1=C(O)OC(SC)C1    CSC1CC(C(C)=O)C(=O)O1    -1.210            -1.235
CSC1=C(O)OC(=C(C)O)C1    CSC1CC(C(C)=O)OC1=O      -1.191            -1.182
CSC1CC(=C(C)O)OC1=O      CSC1CC(C(C)=O)OC1=O      -0.351            -0.364
C=C(O)C1CC(SC)C(=O)O1    CSC1CC(C(C)=O)OC1=O      -0.465            -0.485
CSC1=C(O)OC(C(C)=O)C1    CSC1CC(C(C)=O)OC1=O      -0.855            -0.848
CSC1=C(O)OC(C(C)C)C1     CSC1CC(C(C)C)OC1=O       -0.879            -0.865
CSC1CC(=C(N)O)C(=O)O1    CSC1CC(C(N)=O)C(=O)O1    -0.423            -0.439
CSC1CC(C(=N)O)=C(O)O1    CSC1CC(C(N)=O)C(=O)O1    -1.245            -1.254
CSC1CC(C(N)=O)=C(O)O1    CSC1CC(C(N)=O)C(=O)O1    -0.538            -0.542
CSC1CC(C(=N)O)C(=O)O1    CSC1CC(C(N)=O)C(=O)O1    -0.566            -0.582